A distorted molecule: calculated positions (nm) and forces (kJ/mol/nm, ±9); atoms in the order of the SMILES, hydrogens last

# N#CC[C@H]1CC[C@@H](CC(=O)O)CC1

Energy above the relaxed shape: 44.4 kJ/mol

28
positions, forces
N 0.3978 -0.2613 0.0700 -2643 379 108
C 0.2812 -0.2425 0.0757 2756 -264 -120
C 0.1387 -0.2123 0.0862 -250 -1352 1100
C 0.1112 -0.0778 0.1497 60 97 1901
C 0.1750 0.0360 0.0747 -1817 884 49
C 0.1063 0.0589 -0.0582 -445 1570 -864
C -0.0440 0.0885 -0.0417 156 -114 1054
C -0.1082 0.1172 -0.1749 -1760 -903 299
C -0.2525 0.1655 -0.1581 182 -71 -1216
O -0.3033 0.2100 -0.0593 -44 1 242
O -0.3218 0.1572 -0.2777 445 84 1048
C -0.1103 -0.0310 0.0350 492 1766 -114
C -0.0389 -0.0538 0.1675 -70 -2550 -1166
H 0.0966 -0.2143 -0.0116 -324 -266 -794
H 0.0923 -0.2970 0.1469 404 1077 -752
H 0.1537 -0.0822 0.2533 -129 89 -734
H 0.2752 0.0187 0.0588 2262 -401 -219
H 0.1664 0.1291 0.1335 -1 -353 -108
H 0.1181 -0.0219 -0.1300 72 -397 124
H 0.1507 0.1467 -0.1118 -103 -542 518
H -0.0594 0.1786 0.0219 324 -429 -302
H -0.0594 0.1934 -0.2317 558 461 -368
H -0.1165 0.0267 -0.2369 283 238 42
H -0.4082 0.1943 -0.2555 -57 -30 -185
H -0.1015 -0.1144 -0.0296 -140 -1117 -560
H -0.2146 -0.0074 0.0524 -226 -142 -16
H -0.0547 0.0283 0.2283 -220 1644 1288
H -0.0831 -0.1431 0.2184 234 640 -256